## Deprotonation enthalpies of NCCNS(=O)(=O)c1cccc(O)c1, calculated (isolated molecules, 298.15 K, machine-learned potential, ±0.6 kcal/mol)

ion formed	atom	deprotonation enthalpy (kcal/mol)
NCCNS(=O)(=O)c1cccc([O-])c1	O	335.5
NCC[N-]S(=O)(=O)c1cccc(O)c1	N	340.1